## Reaction energies, computed (isolated molecules, 298.15 K, ±0.8 kcal/mol)

| reaction | type | heat of reaction (kcal/mol) |
| --- | --- | --- |
| C=CCNS(=O)(=O)c1cccc(C)c1 + chlorine, ClCl ⇌ C=CCNS(=O)(=O)c1ccc(Cl)c(C)c1 + hydrogen chloride, Cl | chlorination of the aromatic ring | -29.7 |
| C=CCNS(=O)(=O)c1cccc(C)c1 + nitric acid, O[N+](=O)[O-] ⇌ C=CCNS(=O)(=O)c1cccc(C)c1[N+](=O)[O-] + water, O | nitration of the aromatic ring with nitric acid | -24.4 |
| C=CCNS(=O)(=O)c1cccc(C)c1 + hydrogen chloride, Cl ⇌ Cc1cccc(S(=O)(=O)NCCCCl)c1 | addition of hydrogen chloride to the C=C bond | -16.2 |
| C=CCNS(=O)(=O)c1cccc(C)c1 + water, O ⇌ Cc1cccc(S(=O)(=O)NCCCO)c1 | addition of water to the C=C bond | -9.6 |